## Vibrations of C=C[C@@H](O/C=C\C(F)F)c1ccc(OC)cc1, C13H14F2O2, calculated (isolated molecules, harmonic)

Frequencies (harmonic, cm-1): 6, 26, 26, 47, 72, 84, 93, 127, 162, 182, 214, 255, 264, 270, 323, 357, 415, 432, 437, 466, 532, 539, 570, 576, 599, 641, 649, 728, 748, 761, 797, 825, 849, 864, 946, 949, 954, 964, 984, 999, 1018, 1031, 1071, 1075, 1081, 1126, 1128, 1150, 1183, 1183, 1193, 1214, 1232, 1269, 1279, 1304, 1321, 1339, 1357, 1372, 1380, 1381, 1450, 1457, 1479, 1480, 1507, 1517, 1553, 1632, 1663, 1695, 1727, 3003, 3023, 3092, 3131, 3160, 3161, 3168, 3172, 3174, 3186, 3208, 3222, 3224, 3258
Zero-point energy: 644.5 kJ/mol
Entropy at 298.15 K (vibrations below 60 cm^-1 counted as 60): 554.3 J/(mol K)
Rotational constants (GHz): 0.794, 0.199, 0.178